Reaction enthalpies from bond strengths, calculated (isolated molecules, 298.15 K, bond dissociation enthalpies in kJ/mol, machine-learned potential, ±2 kJ/mol)

COCC=COc1ccccc1 + Cl (hydrogen chloride) -> ClCC=COc1ccccc1 + CO (methanol)
Broken: C-O in COCC=COc1ccccc1 289.2, Cl-H in Cl (hydrogen chloride) 431.1
Formed: C-Cl in ClCC=COc1ccccc1 286.0, O-H in CO (methanol) 438.1
ΔH = 720.3 - 724.1 = -3.8 kJ/mol